Electron affinities of radicals, calculated (isolated molecules, 298.15 K, ±0.5 kcal/mol)

| radical | anion | electron affinity (kcal/mol) |
| --- | --- | --- |
| [CH2]C(=O)c1cccc(-c2ccccc2)c1 | [CH2-]C(=O)c1cccc(-c2ccccc2)c1 | 49.7 |
| C=CC1CCC[C](C#N)O1 | C=CC1CCC[C-](C#N)O1 | 28.8 |
| O=C[CH]C(C=O)CCO | O=C[CH-]C(C=O)CCO | 62.4 |
| O=CC[C](C=O)CCO | O=CC[C-](C=O)CCO | 53.3 |